**Tautomers (calculated, isolated molecules, 298.15 K, ±0.4 to 0.8 kcal/mol)**

tautomer A	tautomer B	ΔH (A to B) (kcal/mol)	ΔG (A to B) (kcal/mol)
CC(O)=Nc1cccc(CCC(N)=O)c1	CC(=O)Nc1cccc(CCC(N)=O)c1	-12.1	-11.9
C=C(O)Nc1cccc(CCC(N)=O)c1	CC(=O)Nc1cccc(CCC(N)=O)c1	-26.8	-25.2
C=C(O)Nc1cccc(CCC(=N)O)c1	CC(=O)Nc1cccc(CCC(N)=O)c1	-34.7	-36.4
CC(=O)Nc1cccc(CCC(=N)O)c1	CC(=O)Nc1cccc(CCC(N)=O)c1	-13.7	-13.2
CCC1CCCC(=CO)N1	CCC1CCCC(C=O)N1	-5.2	-4.7
C=C(O)Oc1ccc2ccc(C(F)(F)F)nc2c1	CC(=O)Oc1ccc2ccc(C(F)(F)F)nc2c1	-24.7	-25.2
NCC1=CC=CCC1=O	NCC1C=CC=CC1=O	2.1	2.6
NCc1ccccc1O	NCC1C=CC=CC1=O	23.3	22.3
C=C(O)c1cc2cccc(C(F)(F)F)c2[nH]1	CC(=O)c1cc2cccc(C(F)(F)F)c2[nH]1	-13.7	-14.3
CC(O)=C1C=c2cccc(C(F)(F)F)c2=N1	CC(=O)c1cc2cccc(C(F)(F)F)c2[nH]1	-22.5	-23.0
C=C(O)C1C=c2cccc(C(F)(F)F)c2=N1	CC(=O)c1cc2cccc(C(F)(F)F)c2[nH]1	-47.4	-47.7
CC(=O)C1C=c2cccc(C(F)(F)F)c2=N1	CC(=O)c1cc2cccc(C(F)(F)F)c2[nH]1	-34.9	-34.8
OCC=C(O)c1cccc(Cl)c1	O=C(CCO)c1cccc(Cl)c1	-10.2	-10.3
N#Cc1ncc(O)[nH]1	N#Cc1nc(O)c[nH]1	-4.4	-4.1
N#CC1=NC(=O)CN1	N#Cc1nc(O)c[nH]1	-5.7	-5.2
N#CC1=NCC(=O)N1	N#Cc1nc(O)c[nH]1	0.7	1.0
N#CC1=NCC(O)=N1	N#Cc1nc(O)c[nH]1	-8.8	-8.9
NN=c1ccc2c[nH]c(COc3ncns3)cc-2c1	NNc1ccc2cnc(COc3ncns3)cc2c1	-16.5	-16.4